# Bonds broken and formed, calculated (gas phase, 298.15 K, bond dissociation enthalpies in kcal/mol, ±0.5 kcal/mol)

CSc1cccnc1F + O -> Oc1cccnc1F + CS
Broken: C-S in CSc1cccnc1F 87.0, O-H in O 118.6
Formed: C-O in Oc1cccnc1F 112.9, S-H in CS 86.1
ΔH = 205.6 - 199.0 = 6.6 kcal/mol

Cc1cccnc1Br + S -> CS + Brc1ccccn1
Broken: C-C in Cc1cccnc1Br 106.0, S-H in S 90.9
Formed: C-S in CS 74.4, C-H in Brc1ccccn1 114.3
ΔH = 196.9 - 188.7 = 8.2 kcal/mol

Cc1ncccc1CN + Cl -> Cc1ncc(Cl)cc1CN + [H][H]
Broken: C-H in Cc1ncccc1CN 113.1, Cl-H in Cl 103.0
Formed: C-Cl in Cc1ncc(Cl)cc1CN 96.9, H-H in [H][H] 104.1
ΔH = 216.1 - 201.0 = 15.1 kcal/mol

Fc1cccnc1Cl + N -> NF + Clc1ccccn1
Broken: F-C in Fc1cccnc1Cl 124.7, N-H in N 107.2
Formed: F-N in NF 69.7, C-H in Clc1ccccn1 114.5
ΔH = 231.9 - 184.2 = 47.7 kcal/mol